# Conformers (computed, isolated molecules, atoms numbered as in the SMILES, hydrogens last, from a machine-learned potential, ±0.004 eV)

## COC(=O)c1cc(/C=C\OC(F)(F)F)nc(Br)c1N

| conformer | shape | energy above the lowest (eV) |
| --- | --- | --- |
| 1 | C1-O2-C3-O4 0°; O2-C3-C5-C6 -1°; C6-C7-C8-C9 0°; C8-C9-O10-C11 -178°; C9-O10-C11-F12 -180°; hydrogen bond N19-H···O4 1.94 Å | 0.000 |
| 2 | C1-O2-C3-O4 0°; O2-C3-C5-C6 1°; C6-C7-C8-C9 178°; C8-C9-O10-C11 179°; C9-O10-C11-F12 60°; hydrogen bond N19-H···O4 1.94 Å | 0.105 |

## COC(=O)c1cc(/C=N\C2OCCCO2)c(C)cn1

| conformer | shape | energy above the lowest (eV) |
| --- | --- | --- |
| 1 | C1-O2-C3-O4 0°; O2-C3-C5-C6 170°; C6-C7-C8-N9 43°; C8-N9-C10-O11 -92°; N9 on C10 equatorial | 0.000 |
| 2 | C1-O2-C3-O4 1°; O2-C3-C5-C6 177°; C6-C7-C8-N9 76°; C8-N9-C10-O11 52°; N9 on C10 equatorial | 0.042 |
| 3 | C1-O2-C3-O4 -1°; O2-C3-C5-C6 -3°; C6-C7-C8-N9 78°; C8-N9-C10-O11 -171°; N9 on C10 equatorial | 0.089 |
| 4 | C1-O2-C3-O4 -1°; O2-C3-C5-C6 -5°; C6-C7-C8-N9 74°; C8-N9-C10-O11 51°; N9 on C10 equatorial | 0.095 |

## COC(=O)c1cc(/C=N/O)cc(OCc2cc3c(cn2)CCC3)c1

| conformer | shape | energy above the lowest (eV) |
| --- | --- | --- |
| 1 | C1-O2-C3-O4 0°; O2-C3-C5-C6 -2°; C6-C7-C8-N9 -180°; C8-N9-O10-H30 180°; C11-C12-O13-C14 179° | 0.000 |
| 2 | C1-O2-C3-O4 0°; O2-C3-C5-C6 0°; C6-C7-C8-N9 180°; C8-N9-O10-H30 -180°; C11-C12-O13-C14 1° | 0.012 |
| 3 | C1-O2-C3-O4 0°; O2-C3-C5-C6 -1°; C6-C7-C8-N9 180°; C8-N9-O10-H30 180°; C11-C12-O13-C14 179° | 0.024 |
| 4 | C1-O2-C3-O4 0°; O2-C3-C5-C6 0°; C6-C7-C8-N9 -1°; C8-N9-O10-H30 180°; C11-C12-O13-C14 180° | 0.028 |

## COC(=O)c1cc(/C=N\O)cc(OCc2cc3c(cn2)CCC3)c1

| conformer | shape | energy above the lowest (eV) |
| --- | --- | --- |
| 1 | C1-O2-C3-O4 0°; O2-C3-C5-C6 -2°; C6-C7-C8-N9 5°; C8-N9-O10-H30 178°; C11-C12-O13-C14 -2° | 0.000 |
| 2 | C1-O2-C3-O4 0°; O2-C3-C5-C6 180°; C6-C7-C8-N9 1°; C8-N9-O10-H30 -180°; C11-C12-O13-C14 1° | 0.010 |
| 3 | C1-O2-C3-O4 0°; O2-C3-C5-C6 180°; C6-C7-C8-N9 178°; C8-N9-O10-H30 -180°; C11-C12-O13-C14 -2° | 0.010 |
| 4 | C1-O2-C3-O4 0°; O2-C3-C5-C6 1°; C6-C7-C8-N9 -179°; C8-N9-O10-H30 180°; C11-C12-O13-C14 2° | 0.011 |
| 5 | C1-O2-C3-O4 0°; O2-C3-C5-C6 1°; C6-C7-C8-N9 4°; C8-N9-O10-H30 179°; C11-C12-O13-C14 180° | 0.031 |

## COC(=O)c1cc(CC[C@@]23CCCCN[C@H]2SCC3)ccn1

| conformer | shape | energy above the lowest (eV) |
| --- | --- | --- |
| 1 | C1-O2-C3-O4 0°; O2-C3-C5-C6 -179°; C6-C7-C8-C9 87°; C7-C8-C9-C10 -175°; C8-C9-C10-C11 71° | 0.000 |
| 2 | C1-O2-C3-O4 0°; O2-C3-C5-C6 -179°; C6-C7-C8-C9 84°; C7-C8-C9-C10 -177°; C8-C9-C10-C11 70° | 0.001 |
| 3 | C1-O2-C3-O4 0°; O2-C3-C5-C6 179°; C6-C7-C8-C9 174°; C7-C8-C9-C10 -173°; C8-C9-C10-C11 72° | 0.059 |
| 4 | C1-O2-C3-O4 0°; O2-C3-C5-C6 -177°; C6-C7-C8-C9 -121°; C7-C8-C9-C10 75°; C8-C9-C10-C11 55° | 0.080 |
| 5 | C1-O2-C3-O4 0°; O2-C3-C5-C6 1°; C6-C7-C8-C9 78°; C7-C8-C9-C10 -170°; C8-C9-C10-C11 72° | 0.091 |

## COC(=O)c1cc(CCCc2cccc3ncccc23)cnn1

| conformer | shape | energy above the lowest (eV) |
| --- | --- | --- |
| 1 | C1-O2-C3-O4 -3°; O2-C3-C5-C6 -162°; C6-C7-C8-C9 38°; C7-C8-C9-C10 70°; C8-C9-C10-C11 -66° | 0.000 |
| 2 | C1-O2-C3-O4 1°; O2-C3-C5-C6 -163°; C6-C7-C8-C9 -50°; C7-C8-C9-C10 -62°; C8-C9-C10-C11 173° | 0.075 |
| 3 | C1-O2-C3-O4 0°; O2-C3-C5-C6 164°; C6-C7-C8-C9 -124°; C7-C8-C9-C10 49°; C8-C9-C10-C11 51° | 0.097 |
| 4 | C1-O2-C3-O4 1°; O2-C3-C5-C6 -178°; C6-C7-C8-C9 51°; C7-C8-C9-C10 62°; C8-C9-C10-C11 59° | 0.115 |
| 5 | C1-O2-C3-O4 0°; O2-C3-C5-C6 -178°; C6-C7-C8-C9 -79°; C7-C8-C9-C10 180°; C8-C9-C10-C11 -60° | 0.116 |